Calculated bonds broken and formed (isolated molecules, 298.15 K, bond dissociation enthalpies in kJ/mol, ±2 kJ/mol)

C=Cc1cc([N+](=O)[O-])ccn1 + N (ammonia) -> C=Cc1cc([N+](=O)[O-])c(N)cn1 + [H][H] (hydrogen): ΔH 42 kJ/mol
  broken: C-H in C=Cc1cc([N+](=O)[O-])ccn1 489, N-H in N (ammonia) 449
  formed: C-N in C=Cc1cc([N+](=O)[O-])c(N)cn1 461, H-H in [H][H] (hydrogen) 435